# Calculated bond dissociation enthalpies (isolated molecules, 298.15 K, some bonds left out, ±2 kJ/mol)

## CN(C)CC(Cc1ccccc1)C(=O)NCS

bond  radicals formed                                         bond dissociation enthalpy (kJ/mol)
C-H   CN(C)CC(Cc1cc[c]cc1)C(=O)NCS + hydrogen atom, [H]       472.4
C-H   CN(C)CC(Cc1c[c]ccc1)C(=O)NCS + hydrogen atom, [H]       470.6
C-H   CN(C)CC(Cc1[c]cccc1)C(=O)NCS + hydrogen atom, [H]       469.7
N-H   CN(C)CC(Cc1ccccc1)C(=O)[N]CS + hydrogen atom, [H]       454.2
C-C   [CH2]C(CN(C)C)C(=O)NCS + phenyl radical, [c]1ccccc1     434.0
C-N   CN(C)CC([C]=O)Cc1ccccc1 + [NH]CS                        417.0
C-H   [CH2]N(C)CC(Cc1ccccc1)C(=O)NCS + hydrogen atom, [H]     393.5
C-H   CN(C)[CH]C(Cc1ccccc1)C(=O)NCS + hydrogen atom, [H]      390.1
C-N   CN(C)CC(Cc1ccccc1)C([NH])=O + [CH2]S                    387.8
C-H   CN(C)CC(Cc1ccccc1)C(=O)N[CH]S + hydrogen atom, [H]      385.7
C-C   CN(C)C[CH]Cc1ccccc1 + O=[C]NCS                          378.3
C-H   CN(C)C[C](Cc1ccccc1)C(=O)NCS + hydrogen atom, [H]       373.4
C-H   CN(C)CC([CH]c1ccccc1)C(=O)NCS + hydrogen atom, [H]      372.8
S-H   CN(C)CC(Cc1ccccc1)C(=O)NC[S] + hydrogen atom, [H]       368.2
C-N   C[N]C + [CH2]C(Cc1ccccc1)C(=O)NCS                       343.7
C-N   methyl radical, [CH3] + C[N]CC(Cc1ccccc1)C(=O)NCS       330.9
C-C   [CH2]N(C)C + O=C([CH]Cc1ccccc1)NCS                      326.1
C-C   CN(C)C[CH]C(=O)NCS + benzyl radical, [CH2]c1ccccc1      302.1
C-S   [CH2]NC(=O)C(Cc1ccccc1)CN(C)C + sulfanyl radical, [SH]  287.2

## CN(C)CC(N)C(=O)NCCc1ccccc1

bond  radicals formed                                        bond dissociation enthalpy (kJ/mol)
C-H   CN(C)CC(N)C(=O)NCCc1[c]cccc1 + hydrogen atom, [H]      472.8
C-H   CN(C)CC(N)C(=O)NCCc1cc[c]cc1 + hydrogen atom, [H]      472.1
C-H   CN(C)CC(N)C(=O)NCCc1c[c]ccc1 + hydrogen atom, [H]      471.4
N-H   CN(C)CC(N)C(=O)[N]CCc1ccccc1 + hydrogen atom, [H]      464.0
C-C   [CH2]CNC(=O)C(N)CN(C)C + phenyl radical, [c]1ccccc1    441.2
C-N   CN(C)CC(N)[C]=O + [NH]CCc1ccccc1                       426.0
N-H   CN(C)CC([NH])C(=O)NCCc1ccccc1 + hydrogen atom, [H]     423.4
C-N   CN(C)CC(N)C([NH])=O + [CH2]Cc1ccccc1                   420.8
C-H   CN(C)CC(N)C(=O)N[CH]Cc1ccccc1 + hydrogen atom, [H]     404.3
C-H   CN(C)[CH]C(N)C(=O)NCCc1ccccc1 + hydrogen atom, [H]     398.2
C-H   [CH2]N(C)CC(N)C(=O)NCCc1ccccc1 + hydrogen atom, [H]    390.4
C-H   CN(C)CC(N)C(=O)NC[CH]c1ccccc1 + hydrogen atom, [H]     374.0
C-H   CN(C)C[C](N)C(=O)NCCc1ccccc1 + hydrogen atom, [H]      366.4
C-N   CN(C)C[CH]C(=O)NCCc1ccccc1 + amino radical, [NH2]      363.3
C-C   CN(C)C[CH]N + O=[C]NCCc1ccccc1                         349.2
C-N   C[N]C + [CH2]C(N)C(=O)NCCc1ccccc1                      344.2
C-N   methyl radical, [CH3] + C[N]CC(N)C(=O)NCCc1ccccc1      327.0
C-C   [CH2]NC(=O)C(N)CN(C)C + benzyl radical, [CH2]c1ccccc1  304.3
C-C   [CH2]N(C)C + N[CH]C(=O)NCCc1ccccc1                     284.2

## CN(C)CNC(=O)C(CO)CF

bond  radicals formed                                  bond dissociation enthalpy (kJ/mol)
C-F   [CH2]C(CO)C(=O)NCN(C)C + fluorine atom, [F]      466.8
N-H   CN(C)C[N]C(=O)C(CO)CF + hydrogen atom, [H]       460.3
O-H   CN(C)CNC(=O)C(C[O])CF + hydrogen atom, [H]       446.4
C-N   CN(C)C[NH] + O=[C]C(CO)CF                        419.3
C-H   CN(C)CNC(=O)C([CH]F)CO + hydrogen atom, [H]      417.0
C-O   [CH2]C(CF)C(=O)NCN(C)C + hydroxyl radical, [OH]  404.0
C-H   CN(C)CNC(=O)[C](CO)CF + hydrogen atom, [H]       400.2
C-H   CN(C)[CH]NC(=O)C(CO)CF + hydrogen atom, [H]      393.9
C-H   [CH2]N(C)CNC(=O)C(CO)CF + hydrogen atom, [H]     393.2
C-H   CN(C)CNC(=O)C([CH]O)CF + hydrogen atom, [H]      391.9
C-N   [CH2]N(C)C + [NH]C(=O)C(CO)CF                    384.9
C-C   CN(C)CN[C]=O + OC[CH]CF                          371.1
C-C   CN(C)CNC(=O)[CH]CO + [CH2]F                      361.4
C-C   CN(C)CNC(=O)[CH]CF + [CH2]O                      353.0
C-N   methyl radical, [CH3] + C[N]CNC(=O)C(CO)CF       328.4
C-N   C[N]C + [CH2]NC(=O)C(CO)CF                       314.2

## CNC(=O)C(CNC(C)=O)C(C)=O

bond  radicals formed                                     bond dissociation enthalpy (kJ/mol)
N-H   CNC(=O)C(C[N]C(C)=O)C(C)=O + hydrogen atom, [H]     461.7
N-H   C[N]C(=O)C(CNC(C)=O)C(C)=O + hydrogen atom, [H]     453.0
C-N   C[NH] + CC(=O)NCC([C]=O)C(C)=O                      422.8
C-N   [CH2]C(C(C)=O)C(=O)NC + CC([NH])=O                  421.9
C-N   CNC(=O)C(C[NH])C(C)=O + acetyl radical, C[C]=O      418.5
C-H   [CH2]C(=O)NCC(C(C)=O)C(=O)NC + hydrogen atom, [H]   412.4
C-H   [CH2]C(=O)C(CNC(C)=O)C(=O)NC + hydrogen atom, [H]   409.2
C-N   methyl radical, [CH3] + CC(=O)NCC(C(C)=O)C([NH])=O  402.8
C-H   CNC(=O)C([CH]NC(C)=O)C(C)=O + hydrogen atom, [H]    398.8
C-H   [CH2]NC(=O)C(CNC(C)=O)C(C)=O + hydrogen atom, [H]   391.9
C-C   CNC(=O)C(CN[C]=O)C(C)=O + methyl radical, [CH3]     380.0
C-H   CNC(=O)[C](CNC(C)=O)C(C)=O + hydrogen atom, [H]     373.0
C-C   CNC(=O)C([C]=O)CNC(C)=O + methyl radical, [CH3]     370.5
C-C   CN[C]=O + CC(=O)[CH]CNC(C)=O                        352.7
C-C   CNC(=O)[CH]CNC(C)=O + acetyl radical, C[C]=O        342.3
C-C   CNC(=O)[CH]C(C)=O + [CH2]NC(C)=O                    326.0

## CNC(=O)C(COC(C)=O)C(=O)O

bond  radicals formed                                     bond dissociation enthalpy (kJ/mol)
O-H   CNC(=O)C(COC(C)=O)C([O])=O + hydrogen atom, [H]     476.0
C-O   CNC(=O)C([C]=O)COC(C)=O + hydroxyl radical, [OH]    469.5
N-H   C[N]C(=O)C(COC(C)=O)C(=O)O + hydrogen atom, [H]     465.8
C-N   C[NH] + CC(=O)OCC([C]=O)C(=O)O                      433.4
C-N   methyl radical, [CH3] + CC(=O)OCC(C([NH])=O)C(=O)O  421.3
C-O   CNC(=O)C(C[O])C(=O)O + acetyl radical, C[C]=O       416.8
C-H   CNC(=O)C([CH]OC(C)=O)C(=O)O + hydrogen atom, [H]    416.6
C-H   [CH2]C(=O)OCC(C(=O)O)C(=O)NC + hydrogen atom, [H]   412.7
C-C   CNC(=O)C(CO[C]=O)C(=O)O + methyl radical, [CH3]     405.4
C-H   [CH2]NC(=O)C(COC(C)=O)C(=O)O + hydrogen atom, [H]   398.0
C-O   [CH2]C(C(=O)O)C(=O)NC + CC([O])=O                   377.1
C-H   CNC(=O)[C](COC(C)=O)C(=O)O + hydrogen atom, [H]     375.1
C-C   CNC(=O)[CH]COC(C)=O + O=[C]O                        370.1
C-C   CN[C]=O + CC(=O)OC[CH]C(=O)O                        354.2
C-C   CNC(=O)[CH]C(=O)O + [CH2]OC(C)=O                    345.5

## CNC(=O)C(Cl)CN(C)C

bond  radicals formed                               bond dissociation enthalpy (kJ/mol)
C-N   C[NH] + CN(C)CC(Cl)[C]=O                      417.1
C-N   methyl radical, [CH3] + CN(C)CC(Cl)C([NH])=O  403.5
C-H   [CH2]NC(=O)C(Cl)CN(C)C + hydrogen atom, [H]   391.6
C-H   [CH2]N(C)CC(Cl)C(=O)NC + hydrogen atom, [H]   387.2
C-H   CNC(=O)[C](Cl)CN(C)C + hydrogen atom, [H]     377.4
C-C   CN[C]=O + CN(C)C[CH]Cl                        354.8
C-N   [CH2]C(Cl)C(=O)NC + C[N]C                     331.2
C-N   C[N]CC(Cl)C(=O)NC + methyl radical, [CH3]     324.4
C-Cl  CNC(=O)[CH]CN(C)C + chlorine atom, [Cl]       319.1
C-C   CNC(=O)[CH]Cl + [CH2]N(C)C                    312.0

## CNC(=O)C(F)CC(C)=O

bond  radicals formed                               bond dissociation enthalpy (kJ/mol)
N-H   C[N]C(=O)C(F)CC(C)=O + hydrogen atom, [H]     457.5
C-F   CNC(=O)[CH]CC(C)=O + fluorine atom, [F]       452.4
C-N   C[NH] + CC(=O)CC(F)[C]=O                      422.1
C-N   methyl radical, [CH3] + CC(=O)CC(F)C([NH])=O  409.4
C-H   [CH2]C(=O)CC(F)C(=O)NC + hydrogen atom, [H]   403.9
C-H   CNC(=O)C(F)[CH]C(C)=O + hydrogen atom, [H]    399.8
C-H   CNC(=O)[C](F)CC(C)=O + hydrogen atom, [H]     393.0
C-H   [CH2]NC(=O)C(F)CC(C)=O + hydrogen atom, [H]   393.0
C-C   CN[C]=O + CC(=O)C[CH]F                        375.2
C-C   CNC(=O)C(F)C[C]=O + methyl radical, [CH3]     358.3
C-C   [CH2]C(F)C(=O)NC + acetyl radical, C[C]=O     353.4
C-C   CNC(=O)[CH]F + [CH2]C(C)=O                    343.5

## CNC(=O)CCC1CC1

bond  radicals formed                           bond dissociation enthalpy (kJ/mol)
C-H   CNC(=O)CCC1[CH]C1 + hydrogen atom, [H]    455.2
N-H   C[N]C(=O)CCC1CC1 + hydrogen atom, [H]     449.8
C-H   CNC(=O)CC[C]1CC1 + hydrogen atom, [H]     443.0
C-H   CNC(=O)C[CH]C1CC1 + hydrogen atom, [H]    414.6
C-C   [CH2]CC(=O)NC + [CH]1CC1                  414.3
C-N   C[NH] + O=[C]CCC1CC1                      404.6
C-N   methyl radical, [CH3] + [NH]C(=O)CCC1CC1  396.8
C-H   CNC(=O)[CH]CC1CC1 + hydrogen atom, [H]    395.9
C-H   [CH2]NC(=O)CCC1CC1 + hydrogen atom, [H]   391.9
C-C   CN[C]=O + [CH2]CC1CC1                     369.9
C-C   [CH2]C(=O)NC + [CH2]C1CC1                 351.5